Computed proton affinities (gas phase, 298.15 K, from a machine-learned potential, ±0.5 kcal/mol):

**CC(C)(C)C(N)CCCl**

ion formed,atom,proton affinity (kcal/mol)
CC(C)(C)C([NH3+])CCCl,N,226.1

**CC(C)(C)CC(N)CC#N**

ion formed,atom,proton affinity (kcal/mol)
CC(C)(C)CC([NH3+])CC#N,N,216.7
CC(C)(C)CC(N)CC#[NH+],N,196.6

**CC(C)(C)CC(N)CN**

ion formed,atom,proton affinity (kcal/mol)
CC(C)(C)CC([NH3+])CN,N,233.0
CC(C)(C)CC(N)C[NH3+],N,229.9

**CC(C)C(N)Cc1ccc(C#N)cc1**

ion formed,atom,proton affinity (kcal/mol)
CC(C)C([NH3+])Cc1ccc(C#N)cc1,N,220.7
CC(C)C(N)Cc1ccc(C#[NH+])cc1,N,199.1